**Calculated enthalpies of homolysis (isolated molecules, 298.15 K, some bonds left out, ±0.02 eV)**

CC(CCF)C(=O)O:

| bond | radicals formed | enthalpy of homolysis (eV) |
| --- | --- | --- |
| C-F | [CH2]CC(C)C(=O)O + [F] (fluorine atom) | 4.930 |
| O-H | CC(CCF)C([O])=O + [H] (hydrogen atom) | 4.770 |
| C-O | CC([C]=O)CCF + [OH] (hydroxyl radical) | 4.753 |
| C-H | [CH2]C(CCF)C(=O)O + [H] (hydrogen atom) | 4.436 |
| C-H | CC([CH]CF)C(=O)O + [H] (hydrogen atom) | 4.380 |
| C-H | CC(C[CH]F)C(=O)O + [H] (hydrogen atom) | 4.327 |
| C-C | [CH2]C(C)C(=O)O + [CH2]F | 4.031 |
| C-C | C[CH]CCF + O=[C]O | 3.979 |
| C-H | C[C](CCF)C(=O)O + [H] (hydrogen atom) | 3.924 |
| C-C | [CH3] (methyl radical) + O=C(O)[CH]CCF | 3.632 |
| C-C | C[CH]C(=O)O + [CH2]CF | 3.609 |

CC(CCF)C(F)(F)F:

| bond | radicals formed | enthalpy of homolysis (eV) |
| --- | --- | --- |
| C-F | CC(CCF)[C](F)F + [F] (fluorine atom) | 5.545 |
| C-F | [CH2]CC(C)C(F)(F)F + [F] (fluorine atom) | 4.885 |
| C-H | [CH2]C(CCF)C(F)(F)F + [H] (hydrogen atom) | 4.451 |
| C-H | CC([CH]CF)C(F)(F)F + [H] (hydrogen atom) | 4.360 |
| C-C | C[CH]CCF + F[C](F)F | 4.325 |
| C-H | CC(C[CH]F)C(F)(F)F + [H] (hydrogen atom) | 4.308 |
| C-H | C[C](CCF)C(F)(F)F + [H] (hydrogen atom) | 4.296 |
| C-C | [CH2]C(C)C(F)(F)F + [CH2]F | 4.002 |
| C-C | [CH3] (methyl radical) + FCC[CH]C(F)(F)F | 3.961 |
| C-C | C[CH]C(F)(F)F + [CH2]CF | 3.931 |

CC(CCF)C1CC1:

| bond | radicals formed | enthalpy of homolysis (eV) |
| --- | --- | --- |
| C-F | [CH2]CC(C)C1CC1 + [F] (fluorine atom) | 4.914 |
| C-H | CC(CCF)C1[CH]C1 + [H] (hydrogen atom) | 4.711 |
| C-H | CC(CCF)[C]1CC1 + [H] (hydrogen atom) | 4.613 |
| C-H | [CH2]C(CCF)C1CC1 + [H] (hydrogen atom) | 4.414 |
| C-H | CC([CH]CF)C1CC1 + [H] (hydrogen atom) | 4.341 |
| C-H | CC(C[CH]F)C1CC1 + [H] (hydrogen atom) | 4.323 |
| C-C | C[CH]CCF + [CH]1CC1 | 4.239 |
| C-H | C[C](CCF)C1CC1 + [H] (hydrogen atom) | 4.178 |
| C-C | [CH2]C(C)C1CC1 + [CH2]F | 4.005 |
| C-C | C[CH]C1CC1 + [CH2]CF | 3.802 |
| C-C | [CH3] (methyl radical) + FCC[CH]C1CC1 | 3.781 |

CC(CCF)N(C)C:

| bond | radicals formed | enthalpy of homolysis (eV) |
| --- | --- | --- |
| C-F | [CH2]CC(C)N(C)C + [F] (fluorine atom) | 4.902 |
| C-H | [CH2]C(CCF)N(C)C + [H] (hydrogen atom) | 4.423 |
| C-H | CC([CH]CF)N(C)C + [H] (hydrogen atom) | 4.329 |
| C-H | CC(C[CH]F)N(C)C + [H] (hydrogen atom) | 4.313 |
| C-C | [CH2]C(C)N(C)C + [CH2]F | 3.982 |
| C-H | C[C](CCF)N(C)C + [H] (hydrogen atom) | 3.980 |
| C-H | [CH2]N(C)C(C)CCF + [H] (hydrogen atom) | 3.964 |
| C-C | C[CH]N(C)C + [CH2]CF | 3.528 |
| C-C | [CH3] (methyl radical) + CN(C)[CH]CCF | 3.498 |
| C-N | C[CH]CCF + C[N]C | 3.353 |
| C-N | C[N]C(C)CCF + [CH3] (methyl radical) | 3.297 |

CC(CCF)[N+](=O)[O-]:

| bond | radicals formed | enthalpy of homolysis (eV) |
| --- | --- | --- |
| C-F | [CH2]CC(C)[N+](=O)[O-] + [F] (fluorine atom) | 4.896 |
| C-H | [CH2]C(CCF)[N+](=O)[O-] + [H] (hydrogen atom) | 4.471 |
| C-H | CC([CH]CF)[N+](=O)[O-] + [H] (hydrogen atom) | 4.414 |
| C-H | CC(C[CH]F)[N+](=O)[O-] + [H] (hydrogen atom) | 4.335 |
| C-H | C[C](CCF)[N+](=O)[O-] + [H] (hydrogen atom) | 4.058 |
| C-C | [CH2]C(C)[N+](=O)[O-] + [CH2]F | 4.041 |
| C-C | [CH3] (methyl radical) + O=[N+]([O-])[CH]CCF | 3.839 |
| C-C | C[CH][N+](=O)[O-] + [CH2]CF | 3.792 |
| C-N | C[CH]CCF + O=[N+][O-] | 2.712 |

CC(CCF)c1ccccc1:

| bond | radicals formed | enthalpy of homolysis (eV) |
| --- | --- | --- |
| C-F | [CH2]CC(C)c1ccccc1 + [F] (fluorine atom) | 4.924 |
| C-H | CC(CCF)c1[c]cccc1 + [H] (hydrogen atom) | 4.896 |
| C-H | CC(CCF)c1cc[c]cc1 + [H] (hydrogen atom) | 4.896 |
| C-H | CC(CCF)c1c[c]ccc1 + [H] (hydrogen atom) | 4.879 |
| C-C | C[CH]CCF + [c]1ccccc1 (phenyl radical) | 4.410 |
| C-H | [CH2]C(CCF)c1ccccc1 + [H] (hydrogen atom) | 4.402 |
| C-H | CC([CH]CF)c1ccccc1 + [H] (hydrogen atom) | 4.358 |
| C-H | CC(C[CH]F)c1ccccc1 + [H] (hydrogen atom) | 4.328 |
| C-C | [CH2]C(C)c1ccccc1 + [CH2]F | 4.023 |
| C-H | C[C](CCF)c1ccccc1 + [H] (hydrogen atom) | 3.808 |
| C-C | [CH3] (methyl radical) + FCC[CH]c1ccccc1 | 3.383 |
| C-C | C[CH]c1ccccc1 + [CH2]CF | 3.378 |

CC(CCN(C)C)C(=O)OO:

| bond | radicals formed | enthalpy of homolysis (eV) |
| --- | --- | --- |
| C-H | [CH2]C(CCN(C)C)C(=O)OO + [H] (hydrogen atom) | 4.417 |
| C-H | CC([CH]CN(C)C)C(=O)OO + [H] (hydrogen atom) | 4.308 |
| O-H | CC(CCN(C)C)C(=O)O[O] + [H] (hydrogen atom) | 4.139 |
| C-H | [CH2]N(C)CCC(C)C(=O)OO + [H] (hydrogen atom) | 4.003 |
| C-H | CC(C[CH]N(C)C)C(=O)OO + [H] (hydrogen atom) | 3.987 |
| C-H | C[C](CCN(C)C)C(=O)OO + [H] (hydrogen atom) | 3.923 |
| C-C | [CH3] (methyl radical) + CN(C)CC[CH]C(=O)OO | 3.672 |
| C-O | CC([C]=O)CCN(C)C + [O]O | 3.604 |
| C-C | C[CH]C(=O)OO + [CH2]CN(C)C | 3.601 |
| C-C | [CH2]C(C)C(=O)OO + [CH2]N(C)C | 3.598 |
| C-N | [CH2]CC(C)C(=O)OO + C[N]C | 3.479 |
| C-N | C[N]CCC(C)C(=O)OO + [CH3] (methyl radical) | 3.428 |
| O-O | CC(CCN(C)C)C([O])=O + [OH] (hydroxyl radical) | 1.983 |

CC(CCN(C)C)C(C)(C)C:

| bond | radicals formed | enthalpy of homolysis (eV) |
| --- | --- | --- |
| C-H | [CH2]C(C)(C)C(C)CCN(C)C + [H] (hydrogen atom) | 4.399 |
| C-H | [CH2]C(CCN(C)C)C(C)(C)C + [H] (hydrogen atom) | 4.369 |
| C-H | CC([CH]CN(C)C)C(C)(C)C + [H] (hydrogen atom) | 4.230 |
| C-H | C[C](CCN(C)C)C(C)(C)C + [H] (hydrogen atom) | 4.205 |
| C-H | [CH2]N(C)CCC(C)C(C)(C)C + [H] (hydrogen atom) | 4.056 |
| C-H | CC(C[CH]N(C)C)C(C)(C)C + [H] (hydrogen atom) | 3.969 |
| C-C | [CH3] (methyl radical) + CN(C)CC[CH]C(C)(C)C | 3.734 |
| C-C | C[CH]C(C)(C)C + [CH2]CN(C)C | 3.708 |
| C-C | C[C](C)C(C)CCN(C)C + [CH3] (methyl radical) | 3.677 |
| C-C | C[CH]CCN(C)C + C[C](C)C (tert-butyl radical) | 3.560 |
| C-C | [CH2]C(C)C(C)(C)C + [CH2]N(C)C | 3.465 |
| C-N | [CH2]CC(C)C(C)(C)C + C[N]C | 3.427 |
| C-N | C[N]CCC(C)C(C)(C)C + [CH3] (methyl radical) | 3.383 |